Electron affinities of radicals (calculated, isolated molecules, 298.15 K, ±0.5 kcal/mol):

radical	anion	electron affinity (kcal/mol)
[CH2]S(=O)(=O)C(O)C(=O)OCC=O	[CH2-]S(=O)(=O)C(O)C(=O)OCC=O	68.8
CS(=O)(=O)[C](O)C(=O)OCC=O	CS(=O)(=O)[C-](O)C(=O)OCC=O	60.2
CS(=O)(=O)C(O)C(=O)O[CH]C=O	CS(=O)(=O)C(O)C(=O)O[CH-]C=O	61.0
[C]#Cc1ccc2cccc(SC)c2c1	[C-]#Cc1ccc2cccc(SC)c2c1	77.0
[O]c1ccnc(C2CC2)n1	[O-]c1ccnc(C2CC2)n1	78.5
C=CC([S])OC(=O)Cc1ccc(OC)cc1	C=CC([S-])OC(=O)Cc1ccc(OC)cc1	60.4
C=CC(S)OC(=O)[CH]c1ccc(OC)cc1	C=CC(S)OC(=O)[CH-]c1ccc(OC)cc1	48.1
COC(=O)c1cccc([N]CF)c1	COC(=O)c1cccc([N-]CF)c1	53.6
[CH2]C(=O)Oc1cccc(C=CCN(C)C)c1	[CH2-]C(=O)Oc1cccc(C=CCN(C)C)c1	52.3
C=C(C([O])=O)C1CO1	C=C(C(=O)[O-])C1CO1	85.5
[NH]Cc1cncc(S)c1	[NH-]Cc1cncc(S)c1	30.1
NCc1cncc([S])c1	NCc1cncc([S-])c1	61.8
[CH2]S(=O)(=O)CC(=O)NCCl	[CH2-]S(=O)(=O)CC(=O)NCCl	67.3
CS(=O)(=O)[CH]C(=O)NCCl	CS(=O)(=O)[CH-]C(=O)NCCl	74.2
CS(=O)(=O)CC(=O)[N]CCl	CS(=O)(=O)CC(=O)[N-]CCl	89.6
[CH2]C(=O)CC1CCN=N1	[CH2-]C(=O)CC1CCN=N1	50.4
CC(=O)[CH]C1CCN=N1	CC(=O)[CH-]C1CCN=N1	48.9
COCC([NH])(C#N)CS(C)(=O)=O	COCC([NH-])(C#N)CS(C)(=O)=O	53.5
COCC(N)(C#N)[CH]S(C)(=O)=O	COCC(N)(C#N)[CH-]S(C)(=O)=O	63.2
[CH2]S(=O)(=O)CC(N)(C#N)COC	[CH2-]S(=O)(=O)CC(N)(C#N)COC	58.9